**Deprotonation enthalpies (calculated, isolated molecules, 298.15 K, from a machine-learned potential, ±0.03 eV)**

**CC(C#N)N1CCCC(C=O)C1**

ion formed,atom,deprotonation enthalpy (eV)
CC(C#N)N1CCC[C-](C=O)C1,C,15.469
C[C-](C#N)N1CCCC(C=O)C1,C,16.014

**CC(C(=O)CCO)(C(=NO)c1cccnc1B(O)O)c1nccs1**

ion formed,atom,deprotonation enthalpy (eV)
CC(C(=O)CCO)(C(=N[O-])c1cccnc1B(O)O)c1nccs1,O,14.104
CC(C(=O)[CH-]CO)(C(=NO)c1cccnc1B(O)O)c1nccs1,C,14.577
CC(C(=O)CCO)(C(=NO)c1cccnc1B([O-])O)c1nccs1,O,14.728
CC(C(=O)CC[O-])(C(=NO)c1cccnc1B(O)O)c1nccs1,O,15.627

**CC(C(=O)Nc1ccc(C=NO)cc1)n1cnc2ccccc21**

ion formed,atom,deprotonation enthalpy (eV)
CC(C(=O)[N-]c1ccc(C=NO)cc1)n1cnc2ccccc21,N,14.457
C[C-](C(=O)Nc1ccc(C=NO)cc1)n1cnc2ccccc21,C,15.006
CC(C(=O)Nc1ccc(C=N[O-])cc1)n1cnc2ccccc21,O,15.024